Deprotonation enthalpies (computed, gas phase, 298.15 K, ±2 kJ/mol)

COC(=O)c1ccncc1OC(C)=O:

ion formed,atom,deprotonation enthalpy (kJ/mol)
[CH2-]C(=O)Oc1cnccc1C(=O)OC,C,1482

COC(=O)c1ccncc1S(C)(=O)=O:

ion formed,atom,deprotonation enthalpy (kJ/mol)
[CH2-]S(=O)(=O)c1cnccc1C(=O)OC,C,1495